## Bond dissociation enthalpies of C=CCC(CC(=O)O)=NO (calculated, isolated molecules, 298.15 K, from a machine-learned potential, ±0.02 eV)

bond	radicals formed	bond dissociation enthalpy (eV)
C-H	[CH]=CCC(CC(=O)O)=NO + [H] (hydrogen atom)	4.823
O-H	C=CCC(CC([O])=O)=NO + [H] (hydrogen atom)	4.751
C-O	C=CCC(C[C]=O)=NO + [OH] (hydroxyl radical)	4.727
C-H	C=[C]CC(CC(=O)O)=NO + [H] (hydrogen atom)	4.697
C-C	C=CC[C]=NO + [CH2]C(=O)O	4.017
C-C	[CH]=C (vinyl radical) + [CH2]C(CC(=O)O)=NO	3.813
C-H	C=CCC([CH]C(=O)O)=NO + [H] (hydrogen atom)	3.697
O-H	C=CCC(CC(=O)O)=N[O] + [H] (hydrogen atom)	3.685
C-C	[CH2]C=C (allyl radical) + O=C(O)C[C]=NO	3.655
C-C	[CH2]C(CC=C)=NO + O=[C]O	3.445
C-H	C=C[CH]C(CC(=O)O)=NO + [H] (hydrogen atom)	3.442
N-O	C=CCC(=[N])CC(=O)O + [OH] (hydroxyl radical)	2.708